Bond lengths and angles (computed, gas phase, atoms numbered as in the SMILES, hydrogens last):

**CS(=O)(=O)/C=C(/C(=O)O)C1CC1**

bond	length (Å)
C1-S2	1.766
S2=O3	1.434
S2=O4	1.431
S2-C5	1.765
C5=C6	1.344
C6-C7	1.498
C7=O8	1.205
C7-O9	1.344
C6-C10	1.475
C10-C11	1.512
C11-C12	1.492
C12-C10	1.519

angle	value (degrees)
C1-S2-O3	107.8
C1-S2-O4	108.2
C1-S2-C5	103.1
O3-S2-O4	120.2
O3-S2-C5	110.2
O4-S2-C5	106.0
S2-C5-C6	125.6
C5-C6-C7	116.7
C5-C6-C10	124.3
C7-C6-C10	118.9
C6-C7-O8	124.4
C6-C7-O9	113.2
O8-C7-O9	122.3
C6-C10-C11	123.1

**CS(=O)(=O)/C=C(\C(=O)O)C1CC1**

bond	length (Å)
C1-S2	1.763
S2=O3	1.433
S2=O4	1.434
S2-C5	1.762
C5=C6	1.334
C6-C7	1.502
C7=O8	1.203
C7-O9	1.336
C6-C10	1.481
C10-C11	1.499
C11-C12	1.500
C12-C10	1.511

angle	value (degrees)
C1-S2-O3	108.6
C1-S2-O4	108.0
C1-S2-C5	103.9
O3-S2-O4	120.4
O3-S2-C5	106.4
O4-S2-C5	108.4
S2-C5-C6	123.4
C5-C6-C7	121.5
C5-C6-C10	124.1
C7-C6-C10	114.3
C6-C7-O8	123.6
C6-C7-O9	112.0
O8-C7-O9	124.2
C6-C10-C11	121.7

**OC[C@H](CF)[C@H]1CO1**

bond	length (Å)
O1-C2	1.413
C2-C3	1.526
C3-C4	1.517
C4-F5	1.392
C3-C6	1.510
C6-C7	1.460
C7-O8	1.435
O8-C6	1.442

angle	value (degrees)
O1-C2-C3	112.9
C2-C3-C4	109.9
C2-C3-C6	113.7
C4-C3-C6	110.0
C3-C4-F5	109.2
C3-C6-C7	123.7
C3-C6-O8	116.8
C7-C6-O8	59.2
C6-C7-O8	59.8
C7-O8-C6	61.0